A distorted molecule, computed positions (Å) and forces (eV/Å, ±0.009). Atoms in the order of the SMILES, hydrogens last

C=C(C)C[C@@H](CN)CC=O

Energy above the relaxed shape: 6.253 eV

Positions:
C1 -2.344 1.160 -1.285
C2 -1.065 0.409 -1.535
C3 -1.083 -0.769 -2.427
C4 0.062 0.776 -0.722
C5 0.513 -0.207 0.317
C6 1.971 0.155 0.877
N7 1.929 1.217 1.631
C8 -0.403 -0.543 1.244
C9 -0.193 -2.001 2.005
O10 0.588 -2.632 1.809
H11 -3.155 0.820 -1.766
H12 -2.425 2.017 -0.496
H13 -0.139 -0.540 -3.110
H14 -1.864 -0.788 -3.041
H15 -0.874 -1.692 -1.845
H16 0.898 0.950 -1.306
H17 -0.110 1.766 -0.170
H18 0.602 -1.143 -0.408
H19 2.277 -0.642 1.658
H20 2.636 0.191 -0.038
H21 2.767 1.395 2.279
H22 1.814 2.283 1.062
H23 -1.339 -0.656 0.949
H24 -0.479 0.207 2.101
H25 -0.959 -2.059 2.923

Forces:
C1 7.063 -0.517 1.923
C2 -7.180 3.203 1.645
C3 6.084 0.827 1.187
C4 0.191 2.750 2.518
C5 5.140 -1.816 -5.633
C6 -0.377 -6.082 -3.082
N7 0.836 10.667 3.216
C8 -0.862 -1.609 8.175
C9 -19.353 18.674 5.533
O10 19.428 -16.900 -4.944
H11 -2.972 -0.841 -1.631
H12 0.345 -1.749 -1.752
H13 -1.609 -1.072 1.034
H14 -3.389 -0.416 -2.167
H15 -0.303 0.393 -0.694
H16 1.879 0.414 -1.550
H17 -0.179 -1.079 -0.914
H18 0.669 1.109 1.595
H19 -0.236 0.373 -1.962
H20 -0.226 -0.408 0.871
H21 -1.740 -0.552 -1.544
H22 0.421 -4.119 1.961
H23 -4.391 -0.127 -1.856
H24 0.204 -0.813 -0.760
H25 0.558 -0.310 -1.163

Bond to hydrogen, length, relaxed length, force on H away from its neighbour:
C1–H11 1.002 1.081 3.473
C1–H12 1.168 1.082 -2.491
C3–H13 1.187 1.091 -2.081
C3–H14 0.994 1.087 4.011
C3–H15 1.111 1.091 -0.747
C4–H16 1.035 1.096 2.463
C4–H17 1.146 1.092 -1.345
C5–H18 1.187 1.092 -1.798
C6–H19 1.157 1.089 -1.644
C6–H20 1.132 1.097 -0.850
N7–H21 1.074 1.011 -2.380
N7–H22 1.214 1.011 -4.577
C8–H23 0.988 1.095 4.729
C8–H24 1.141 1.094 -1.118
C9–H25 1.197 1.105 -1.234